Calculated conformers (isolated molecules, atoms numbered as in the SMILES, hydrogens last, ±0.1 kcal/mol)

**Cc1ccc(/C=C\[C@H]2C[C@H]2C=O)cc1**

conformer,shape,ΔE (kcal/mol)
1,C4-C5-C6-C7 -145°; C6-C7-C8-C9 170°; C9-C10-C11-O12 -150°,0.00
2,C4-C5-C6-C7 -36°; C6-C7-C8-C9 -123°; C9-C10-C11-O12 -140°,0.83
3,C4-C5-C6-C7 145°; C6-C7-C8-C9 -124°; C9-C10-C11-O12 -139°,0.83
4,C4-C5-C6-C7 -145°; C6-C7-C8-C9 45°; C9-C10-C11-O12 -148°,0.96
5,C4-C5-C6-C7 -144°; C6-C7-C8-C9 43°; C9-C10-C11-O12 -148°,0.97

**Cc1ccc(/C=C\[C@H]2C[C@@H]2C=O)cc1**

conformer,shape,ΔE (kcal/mol)
1,C4-C5-C6-C7 36°; C6-C7-C8-C9 164°; C9-C10-C11-O12 -29°,0.00
2,C4-C5-C6-C7 37°; C6-C7-C8-C9 163°; C9-C10-C11-O12 -30°,0.03
3,C4-C5-C6-C7 149°; C6-C7-C8-C9 -125°; C9-C10-C11-O12 -35°,0.55
4,C4-C5-C6-C7 146°; C6-C7-C8-C9 -123°; C9-C10-C11-O12 -34°,0.56
5,C4-C5-C6-C7 34°; C6-C7-C8-C9 47°; C9-C10-C11-O12 -35°,1.36